## Tautomers (calculated, gas phase, 298.15 K, ±2 kJ/mol)

tautomer A              tautomer B              ΔH (A to B) (kJ/mol)  ΔG (A to B) (kJ/mol)
CSc1ccc(N)c(NC(C)=O)c1  C=C(O)Nc1cc(SC)ccc1N    102.0                 107.3
CSc1ccc(N)c(NC(C)=O)c1  CSc1ccc(N)c(N=C(C)O)c1  39.4                  40.4
N#Cc1ccc(CC(Br)N=O)cc1  N#Cc1ccc(CC(Br)=NO)cc1  -74.0                 -73.6
COc1nc(CO)c[nH]1        COc1ncc(CO)[nH]1        1.8                   1.9